Isomers of C7H12N2O3 (calculated, gas phase, 298.15 K, ±0.5 kcal/mol)

isomer,ΔH relative to the lowest isomer listed (kcal/mol)
CC(=O)NC(=O)CC(=O)N(C)C,0.0
CN(C)C(=O)CCC(=O)C(N)=O,7.5
CC(=O)NN(C(=O)O)C1CCC1,32.2
CO[C@H]1C[C@@H](C=O)N[C@H]1/C=N/O,83.6